Distorted molecules, computed positions (Å) and forces (kcal/mol/Å, ±0.2). Atoms in the order of the SMILES, hydrogens last

**COc1ccc(C=C=C[SiH3])cc1**

Energy above the relaxed shape: 85.8 kcal/mol

{"atoms": ["C", "O", "C", "C", "C", "C", "C", "C", "C", "Si", "C", "C", "H", "H", "H", "H", "H", "H", "H", "H", "H", "H", "H", "H"],
 "positions": [[3.328, -1.634, -2.892], [2.011, -1.923, -2.637], [1.495, -1.076, -1.423], [2.341, -0.219, -0.705], [1.677, 0.432, 0.448], [0.276, 0.198, 0.592], [-0.371, 0.861, 1.839], [-1.56, 0.752, 2.283], [-2.902, 0.789, 2.548], [-4.012, 1.961, 1.821], [-0.46, -0.747, -0.078], [0.024, -1.174, -1.204], [3.945, -1.895, -1.96], [3.498, -0.472, -3.244], [3.39, -2.201, -3.642], [3.326, -0.226, -0.918], [2.184, 1.05, 1.016], [0.219, 1.57, 2.44], [-3.282, 0.019, 3.213], [-5.052, 1.092, 1.008], [-3.424, 2.778, 0.914], [-4.615, 2.808, 2.809], [-1.602, -0.782, -0.032], [-0.432, -1.87, -1.826]],
 "forces": [[9.8, 137.8, 123.6], [-77.6, 67.6, 100.1], [-14.0, -20.6, -57.0], [-123.0, -20.3, 39.7], [-74.2, -100.1, -124.4], [36.8, 46.4, 108.3], [71.5, 9.7, -31.8], [-122.7, -3.8, 10.6], [93.3, -36.1, 11.2], [-64.5, -40.2, -11.1], [-95.1, 50.6, 13.2], [139.4, -54.2, -64.6], [-6.2, 9.0, -39.1], [-5.6, -61.1, 23.6], [54.2, -101.4, -137.9], [69.5, 11.4, -7.4], [50.6, 68.5, 65.7], [6.8, -10.1, -10.0], [0.0, 1.0, 2.9], [15.3, 21.4, 20.5], [33.8, 38.5, -43.8], [-13.6, 7.2, 14.1], [39.4, -2.3, 19.5], [-23.9, -18.9, -25.8]]}

Bond to hydrogen, length, relaxed length, force on H away from its neighbour:
C1–H13 1.148 1.091 -37.1
C1–H14 1.226 1.092 -65.5
C1–H15 0.942 1.084 174.3
C4–H16 1.008 1.079 69.4
C5–H17 0.981 1.082 107.4
C7–H18 1.101 1.084 -8.3
C9–H19 1.086 1.088 1.1
Si10–H20 1.580 1.477 -32.4
Si10–H21 1.355 1.472 67.2
Si10–H22 1.434 1.477 19.7
C11–H23 1.143 1.082 -38.5
C12–H24 1.039 1.080 38.6

**CC(=O)/C=N\C(=O)CB(O)O**

Energy above the relaxed shape: 89.6 kcal/mol

{"atoms": ["C", "C", "O", "C", "N", "C", "O", "C", "B", "O", "O", "H", "H", "H", "H", "H", "H", "H", "H"],
 "positions": [[-2.095, 1.406, -2.538], [-1.262, 0.923, -1.521], [-0.248, 0.188, -1.802], [-1.553, 1.062, -0.074], [-0.99, 0.488, 0.834], [-0.131, -0.473, 0.703], [-0.498, -1.497, 0.598], [1.345, -0.163, 0.955], [2.136, -1.212, 1.737], [1.69, -2.711, 1.765], [3.344, -0.921, 2.297], [-3.283, 0.959, -2.275], [-2.007, 1.115, -3.646], [-2.355, 2.379, -2.503], [-2.144, 1.903, 0.086], [1.465, 0.965, 1.228], [1.821, -0.027, -0.144], [0.879, -2.549, 1.429], [3.75, -1.618, 2.746]],
 "forces": [[-129.7, -71.4, -68.1], [127.0, -114.0, -4.2], [-59.8, 52.0, 14.8], [-21.5, 57.8, -70.6], [-28.9, 72.9, 68.6], [177.9, 190.8, 33.3], [-105.4, -331.8, -36.1], [6.2, 91.3, -66.3], [22.1, -106.8, 17.2], [119.6, 99.8, 41.3], [-36.7, 42.0, -26.5], [72.4, 20.3, -11.7], [17.2, 3.2, 47.3], [-8.9, 82.1, 7.4], [-39.1, 26.4, 22.1], [-2.2, -47.9, 6.9], [-21.9, -21.0, 49.5], [-106.2, -5.4, -45.5], [17.8, -40.2, 20.3]]}

Bond to hydrogen, length, relaxed length, force on H away from its neighbour:
C1–H12 1.296 1.091 -75.7
C1–H13 1.149 1.085 -45.1
C1–H14 1.008 1.090 81.8
C4–H15 1.040 1.087 47.0
C8–H16 1.167 1.088 -44.9
C8–H17 1.205 1.094 -56.2
O10–H18 0.893 0.969 112.6
O11–H19 0.923 0.960 48.1